Computed geometry and vibrations of CN(CC(F)(F)F)C(=O)CC(C)(C)C, C9H16F3NO (gas phase, Å, at the energy minimum)

30
CN(CC(F)(F)F)C(=O)CC(C)(C)C C9H16F3NO
C -0.100 0.732 -0.089
H 0.636 0.713 2.670
H -1.473 -0.644 0.768
H -1.099 -2.572 2.218
C 0.442 -1.167 1.600
H 0.531 -3.003 2.741
C 1.911 -1.238 1.185
C -0.049 -2.579 1.920
H 0.033 2.987 -1.067
H 2.308 -0.249 0.970
F -0.173 1.555 -3.997
C -0.489 2.381 -1.802
N -0.809 1.111 -1.206
H 2.032 -1.864 0.298
H 0.057 -3.238 1.057
H -2.404 0.871 -2.506
H 2.501 -1.683 1.988
H -0.764 -0.256 3.156
F 1.552 1.612 -2.714
H -2.400 -0.261 -1.159
H 0.854 -0.729 3.672
O 0.719 1.479 0.417
C 0.283 -0.299 2.847
H -1.393 2.891 -2.131
H -0.370 -1.357 -0.383
H -1.286 -0.488 -2.519
C 0.418 2.244 -3.006
F 0.729 3.449 -3.494
C -1.769 0.251 -1.879
C -0.426 -0.648 0.448

Frequencies (harmonic, cm-1): 30, 39, 56, 64, 121, 140, 155, 170, 229, 250, 256, 261, 274, 285, 318, 336, 340, 397, 408, 435, 455, 517, 536, 572, 581, 630, 691, 781, 838, 848, 921, 935, 949, 957, 965, 967, 1040, 1056, 1068, 1123, 1147, 1167, 1199, 1206, 1245, 1286, 1298, 1310, 1330, 1341, 1374, 1399, 1401, 1422, 1426, 1444, 1453, 1467, 1484, 1488, 1494, 1500, 1506, 1510, 1518, 1532, 1533, 1736, 3014, 3020, 3025, 3029, 3043, 3058, 3077, 3091, 3094, 3095, 3105, 3118, 3141, 3146, 3149, 3156
Zero-point energy: 156.6 kcal/mol
Entropy at 298.15 K (vibrations below 60 cm^-1 counted as 60): 523.1 J/(mol K)
Rotational constants (GHz): 1.448, 0.325, 0.310